Bond lengths and angles, computed (isolated molecules, atoms numbered as in the SMILES, hydrogens last)

CCc1cccc2sc(SC)cc12:

| bond | length (Å) |
| --- | --- |
| C1-C2 | 1.529 |
| C2-C3 | 1.503 |
| C3:C4 | 1.384 |
| C4:C5 | 1.403 |
| C5:C6 | 1.382 |
| C6:C7 | 1.396 |
| C7:S8 | 1.732 |
| S8:C9 | 1.742 |
| C9-S10 | 1.747 |
| S10-C11 | 1.809 |
| C9:C12 | 1.361 |
| C12:C13 | 1.435 |
| C13:C3 | 1.410 |
| C13:C7 | 1.408 |

| angle | value (degrees) |
| --- | --- |
| C1-C2-C3 | 112.1 |
| C2-C3-C4 | 121.4 |
| C2-C3-C13 | 120.7 |
| C4-C3-C13 | 117.9 |
| C3-C4-C5 | 121.8 |
| C4-C5-C6 | 120.9 |
| C5-C6-C7 | 117.8 |
| C6-C7-S8 | 126.7 |
| C6-C7-C13 | 121.8 |
| S8-C7-C13 | 111.4 |
| C7-S8-C9 | 91.5 |
| S8-C9-S10 | 121.2 |
| S8-C9-C12 | 112.4 |
| S10-C9-C12 | 126.4 |

C[C@H]1CC[C@H]([C@@H](C)CC(=O)O)C1:

| bond | length (Å) |
| --- | --- |
| C1-C2 | 1.519 |
| C2-C3 | 1.530 |
| C3-C4 | 1.523 |
| C4-C5 | 1.533 |
| C5-C6 | 1.526 |
| C6-C7 | 1.525 |
| C6-C8 | 1.524 |
| C8-C9 | 1.503 |
| C9=O10 | 1.203 |
| C9-O11 | 1.351 |
| C5-C12 | 1.547 |
| C12-C2 | 1.546 |

| angle | value (degrees) |
| --- | --- |
| C1-C2-C3 | 114.0 |
| C1-C2-C12 | 113.7 |
| C3-C2-C12 | 104.2 |
| C2-C3-C4 | 103.5 |
| C3-C4-C5 | 103.1 |
| C4-C5-C6 | 114.6 |
| C4-C5-C12 | 104.0 |
| C6-C5-C12 | 114.1 |
| C5-C6-C7 | 111.6 |
| C5-C6-C8 | 110.1 |
| C7-C6-C8 | 110.2 |
| C6-C8-C9 | 113.6 |
| C8-C9-O10 | 126.2 |
| C8-C9-O11 | 111.6 |

CP(C)[C@]12CC[C@H]1CO[C@H](N)C2:

| bond | length (Å) |
| --- | --- |
| C1-P2 | 1.838 |
| P2-C3 | 1.837 |
| P2-C4 | 1.859 |
| C4-C5 | 1.557 |
| C5-C6 | 1.545 |
| C6-C7 | 1.545 |
| C7-C8 | 1.524 |
| C8-O9 | 1.415 |
| O9-C10 | 1.429 |
| C10-N11 | 1.428 |
| C10-C12 | 1.520 |
| C7-C4 | 1.560 |
| C12-C4 | 1.523 |

| angle | value (degrees) |
| --- | --- |
| C1-P2-C3 | 99.5 |
| C1-P2-C4 | 100.7 |
| C3-P2-C4 | 102.2 |
| P2-C4-C5 | 107.2 |
| P2-C4-C7 | 108.4 |
| P2-C4-C12 | 114.9 |
| C5-C4-C7 | 87.6 |
| C5-C4-C12 | 118.2 |
| C7-C4-C12 | 117.1 |
| C4-C5-C6 | 88.7 |
| C5-C6-C7 | 88.6 |
| C6-C7-C8 | 111.6 |
| C6-C7-C4 | 88.6 |
| C8-C7-C4 | 111.5 |

C=C/C=C(\Cl)C(=O)Cc1ccccc1:

| bond | length (Å) |
| --- | --- |
| C1=C2 | 1.340 |
| C2-C3 | 1.444 |
| C3=C4 | 1.344 |
| C4-Cl5 | 1.732 |
| C4-C6 | 1.498 |
| C6=O7 | 1.214 |
| C6-C8 | 1.512 |
| C8-C9 | 1.513 |
| C9:C10 | 1.392 |
| C10:C11 | 1.391 |
| C11:C12 | 1.390 |
| C12:C13 | 1.391 |
| C13:C14 | 1.389 |
| C14:C9 | 1.396 |

| angle | value (degrees) |
| --- | --- |
| C1-C2-C3 | 121.9 |
| C2-C3-C4 | 126.5 |
| C3-C4-Cl5 | 121.4 |
| C3-C4-C6 | 120.5 |
| Cl5-C4-C6 | 118.1 |
| C4-C6-O7 | 119.3 |
| C4-C6-C8 | 119.4 |
| O7-C6-C8 | 121.2 |
| C6-C8-C9 | 109.8 |
| C8-C9-C10 | 121.2 |
| C8-C9-C14 | 119.7 |
| C10-C9-C14 | 119.1 |
| C9-C10-C11 | 120.5 |
| C10-C11-C12 | 120.1 |

NN[C@H](CF)C(=O)O:

| bond | length (Å) |
| --- | --- |
| N1-N2 | 1.433 |
| N2-C3 | 1.460 |
| C3-C4 | 1.510 |
| C4-F5 | 1.394 |
| C3-C6 | 1.528 |
| C6=O7 | 1.202 |
| C6-O8 | 1.330 |

| angle | value (degrees) |
| --- | --- |
| N1-N2-C3 | 110.3 |
| N2-C3-C4 | 108.3 |
| N2-C3-C6 | 112.0 |
| C4-C3-C6 | 109.3 |
| C3-C4-F5 | 108.1 |
| C3-C6-O7 | 121.9 |
| C3-C6-O8 | 115.7 |
| O7-C6-O8 | 122.4 |

CN(C)/C=C/C=C\Cl:

| bond | length (Å) |
| --- | --- |
| C1-N2 | 1.448 |
| N2-C3 | 1.444 |
| N2-C4 | 1.373 |
| C4=C5 | 1.352 |
| C5-C6 | 1.442 |
| C6=C7 | 1.339 |
| C7-Cl8 | 1.730 |

| angle | value (degrees) |
| --- | --- |
| C1-N2-C3 | 115.0 |
| C1-N2-C4 | 116.6 |
| C3-N2-C4 | 117.5 |
| N2-C4-C5 | 127.0 |
| C4-C5-C6 | 120.8 |
| C5-C6-C7 | 126.7 |
| C6-C7-Cl8 | 122.9 |